## Calculated enthalpies of isomers (gas phase, 298.15 K)

### C13H24FN3OS (±1.2 kJ/mol)

| isomer | relative enthalpy (kJ/mol) |
| --- | --- |
| CCC[C@@H]1CS[C@@H]2CCCN[C@@]2(C(N)=O)[C@H](N)[C@@H]1F | 44.0 |
| CCC[C@@H]1CS[C@H]2CCCN[C@@]2(C(N)=O)[C@@H](N)[C@@H]1F | 21.3 |
| CCC[C@@H]1CS[C@@H]2CCCN[C@]2(C(N)=O)[C@@H](N)[C@@H]1F | 8.3 |
| CCC[C@@H]1CS[C@@H]2CCCN[C@]2(C(N)=O)[C@@H](N)[C@H]1F | 0.0 |

### C11H15NO (±1 kJ/mol)

| isomer | relative enthalpy (kJ/mol) |
| --- | --- |
| c1nc2c(o1)C[C@@H]1CCCC[C@@H]1C2 | 8.4 |
| c1nc2c(o1)C[C@@H]1CCCC[C@H]1C2 | 0.0 |

### C5H11NO (±0.7 kJ/mol)

| isomer | relative enthalpy (kJ/mol) |
| --- | --- |
| CC(C)[C@@H]1O[C@@H]1N | 3.5 |
| CC(C)[C@@H]1O[C@H]1N | 0.0 |

### C11H7N3O2 (±3 kJ/mol)

| isomer | relative enthalpy (kJ/mol) |
| --- | --- |
| O=[N+]([O-])c1n[nH]cc1C#Cc1ccccc1 | 576.9 |
| C#Cc1ccc2c([N+](=O)[O-])ncc(C)c2n1 | 527.4 |
| c1ccc2c(Oc3ccnnc3)onc2c1 | 426.9 |
| Cc1ccc2c(C#N)ncc([N+](=O)[O-])c2c1 | 383.2 |
| N#Cc1ccc(-c2ccc([N+](=O)[O-])cc2)[nH]1 | 378.8 |
| O/N=C/c1nc2oncc2c2ccccc12 | 351.7 |
| N#C/C=N\OC(=O)Cc1ccc(C#N)cc1 | 317.7 |
| C#Cc1cc2nc(C)nnc2cc1C(=O)O | 299.2 |
| N#Cc1ccccc1C(=O)Cc1nnco1 | 220.1 |
| N#Cc1ccc(-c2cc(C(N)=O)no2)cc1 | 183.8 |
| COC(=O)c1ncc2ncccc2c1C#N | 132.9 |
| N#Cc1ccc(-c2cc(=O)[nH]c(=O)[nH]2)cc1 | 0.0 |

### C8H14OS (±0.8 kJ/mol)

| isomer | relative enthalpy (kJ/mol) |
| --- | --- |
| CC(=O)[C@@H]1CCC[C@@H](S)C1 | 3.5 |
| CC(=O)[C@@H]1CCC[C@H](S)C1 | 0.0 |

### C14H13N5O2S (±1.3 kJ/mol)

| isomer | relative enthalpy (kJ/mol) |
| --- | --- |
| Cc1c(S(N)(=O)=O)ccc2c(/C=N\c3cnn[nH]3)cccc12 | 13.9 |
| Cc1c(S(N)(=O)=O)ccc2c(/C=N/c3cnn[nH]3)cccc12 | 0.0 |

### C5H6O3 (±0.8 kJ/mol)

| isomer | relative enthalpy (kJ/mol) |
| --- | --- |
| O=C[C@@H]1C[C@@H]1C(=O)O | 9.2 |
| O=C[C@@H]1C[C@H]1C(=O)O | 0.0 |

### C10H10N2S (±2 kJ/mol)

| isomer | relative enthalpy (kJ/mol) |
| --- | --- |
| Sc1nc(Cc2ccccc2)c[nH]1 | 15.3 |
| NCc1nc(-c2ccccc2)cs1 | 12.1 |
| NCc1csc(-c2ccccc2)n1 | 8.2 |
| CSc1c[nH]c(-c2ccccc2)n1 | 4.8 |
| CSc1nc(-c2ccccc2)c[nH]1 | 3.0 |
| Nc1csc(Cc2ccccc2)n1 | 0.0 |